Calculated conformers (isolated molecules, atoms numbered as in the SMILES, hydrogens last, ±0.4 kJ/mol)

N[C@H](O)CC(=O)CF:

| conformer | shape | ΔE (kJ/mol) |
| --- | --- | --- |
| 1 | H9-N1-C2-O3 57°; N1-C2-O3-H12 174°; N1-C2-C4-C5 -179°; C2-C4-C5-O6 -2°; C4-C5-C7-F8 -2°; hydrogen bond O3-H···O6 2.13 Å | 0.00 |
| 2 | H9-N1-C2-O3 59°; N1-C2-O3-H12 -62°; N1-C2-C4-C5 66°; C2-C4-C5-O6 3°; C4-C5-C7-F8 -2°; hydrogen bond O3-H···O6 2.20 Å | 0.85 |
| 3 | H9-N1-C2-O3 55°; N1-C2-O3-H12 177°; N1-C2-C4-C5 -177°; C2-C4-C5-O6 -11°; C4-C5-C7-F8 176°; hydrogen bond O3-H···O6 2.07 Å | 6.93 |
| 4 | H9-N1-C2-O3 -179°; N1-C2-O3-H12 -45°; N1-C2-C4-C5 -66°; C2-C4-C5-O6 4°; C4-C5-C7-F8 -1°; hydrogen bond N1-H···O6 2.28 Å | 7.69 |
| 5 | H9-N1-C2-O3 -176°; N1-C2-O3-H12 -72°; N1-C2-C4-C5 53°; C2-C4-C5-O6 75°; C4-C5-C7-F8 -3°; hydrogen bond O3-H···O6 2.19 Å | 7.78 |

N[C@H](O)CC(=O)COc1ccccc1:

| conformer | shape | ΔE (kJ/mol) |
| --- | --- | --- |
| 1 | H15-N1-C2-O3 -60°; N1-C2-O3-H18 174°; N1-C2-C4-C5 -179°; C2-C4-C5-O6 -2°; C4-C5-C7-O8 -25°; hydrogen bond O3-H···O6 2.11 Å | 0.00 |
| 2 | H15-N1-C2-O3 58°; N1-C2-O3-H18 -64°; N1-C2-C4-C5 65°; C2-C4-C5-O6 10°; C4-C5-C7-O8 -24°; hydrogen bond O3-H···O6 2.15 Å | 0.44 |
| 3 | H15-N1-C2-O3 -59°; N1-C2-O3-H18 174°; N1-C2-C4-C5 -179°; C2-C4-C5-O6 -2°; C4-C5-C7-O8 -6°; hydrogen bond O3-H···O6 2.10 Å | 2.23 |
| 4 | H15-N1-C2-O3 54°; N1-C2-O3-H18 177°; N1-C2-C4-C5 -177°; C2-C4-C5-O6 -11°; C4-C5-C7-O8 174°; hydrogen bond O3-H···O6 2.06 Å | 7.13 |

NCC(=O)C[C@H](O)C(=O)O:

| conformer | shape | ΔE (kJ/mol) |
| --- | --- | --- |
| 1 | H11-N1-C2-C3 60°; N1-C2-C3-O4 -4°; C2-C3-C5-C6 147°; C3-C5-C6-O7 63°; C5-C6-O7-H18 -45°; hydrogen bond O7-H···O4 1.94 Å; hydrogen bond O10-H···O7 1.99 Å | 0.00 |
| 2 | H11-N1-C2-C3 153°; N1-C2-C3-O4 -16°; C2-C3-C5-C6 145°; C3-C5-C6-O7 64°; C5-C6-O7-H18 -45°; hydrogen bond O7-H···O4 1.95 Å; hydrogen bond O10-H···O7 1.98 Å | 2.10 |
| 3 | H11-N1-C2-C3 155°; N1-C2-C3-O4 -16°; C2-C3-C5-C6 -177°; C3-C5-C6-O7 -61°; C5-C6-O7-H18 66°; hydrogen bond O7-H···O4 2.08 Å; hydrogen bond O10-H···O7 1.90 Å | 5.47 |
| 4 | H11-N1-C2-C3 59°; N1-C2-C3-O4 0°; C2-C3-C5-C6 176°; C3-C5-C6-O7 64°; C5-C6-O7-H18 -68°; hydrogen bond O7-H···O4 2.17 Å | 7.20 |
| 5 | H11-N1-C2-C3 -69°; N1-C2-C3-O4 132°; C2-C3-C5-C6 -31°; C3-C5-C6-O7 81°; C5-C6-O7-H18 -40°; hydrogen bond O7-H···N1 1.81 Å; hydrogen bond O10-H···O7 1.92 Å | 9.49 |